Computed enthalpies of isomers (isolated molecules, 298.15 K)

C6H4N2S (±0.4 kcal/mol)

isomer: ΔH relative to the lowest isomer listed (kcal/mol)
c1cc2ncsc2cn1: 0.0
c1cnc2cnsc2c1: 4.0

C13H25ClN4O (±0.8 kcal/mol)

C[C@@H](C1NCCCN1)[C@@H]1CN[C@@H]2NCC[C@](O)(Cl)[C@H]21: 0.0
CN(C)[C@@]12NC[C@@H]1CN(CN[C@@H]1CC[C@@H](Cl)C1)CO2: 36.7

C8H6BrCl (±0.2 kcal/mol)

Clc1cccc(/C=C/Br)c1: 0.0
Clc1cccc(/C=C\Br)c1: 1.2